Calculated conformers (gas phase, atoms numbered as in the SMILES, hydrogens last, ±0.4 kJ/mol)

**C=Cc1nnnn1COC(N)=O**

| conformer | shape | relative energy (kJ/mol) |
| --- | --- | --- |
| 1 | C1-C2-C3-N4 -9°; N6-N7-C8-O9 -79°; N7-C8-O9-C10 -92°; C8-O9-C10-N11 177°; O9-C10-N11-H18 -12° | 0.0 |
| 2 | C1-C2-C3-N4 3°; N6-N7-C8-O9 98°; N7-C8-O9-C10 164°; C8-O9-C10-N11 -180°; O9-C10-N11-H18 -169° | 9.1 |

**C=CCC(=O)c1cccc(C(F)(F)F)c1**

| conformer | shape | relative energy (kJ/mol) |
| --- | --- | --- |
| 1 | C1-C2-C3-C4 -126°; C2-C3-C4-O5 -97°; C3-C4-C6-C7 176°; C9-C10-C11-F12 -157° | 0.0 |
| 2 | C1-C2-C3-C4 -128°; C2-C3-C4-O5 -4°; C3-C4-C6-C7 -177°; C9-C10-C11-F12 32° | 0.0 |
| 3 | C1-C2-C3-C4 -128°; C2-C3-C4-O5 -4°; C3-C4-C6-C7 -178°; C9-C10-C11-F12 10° | 0.0 |
| 4 | C1-C2-C3-C4 -126°; C2-C3-C4-O5 -98°; C3-C4-C6-C7 178°; C9-C10-C11-F12 -19° | 0.0 |
| 5 | C1-C2-C3-C4 -128°; C2-C3-C4-O5 -3°; C3-C4-C6-C7 3°; C9-C10-C11-F12 -148° | 1.4 |

**FC(F)CO/C=C/C(F)(F)F**

| conformer | shape | relative energy (kJ/mol) |
| --- | --- | --- |
| 1 | F1-C2-C4-O5 69°; C2-C4-O5-C6 -179°; C4-O5-C6-C7 0°; C6-C7-C8-F9 -118° | 0.0 |
| 2 | F1-C2-C4-O5 174°; C2-C4-O5-C6 -81°; C4-O5-C6-C7 0°; C6-C7-C8-F9 -120° | 5.5 |
| 3 | F1-C2-C4-O5 176°; C2-C4-O5-C6 88°; C4-O5-C6-C7 -176°; C6-C7-C8-F9 -124° | 5.7 |
| 4 | F1-C2-C4-O5 -60°; C2-C4-O5-C6 180°; C4-O5-C6-C7 0°; C6-C7-C8-F9 0° | 6.0 |
| 5 | F1-C2-C4-O5 174°; C2-C4-O5-C6 179°; C4-O5-C6-C7 -179°; C6-C7-C8-F9 -120° | 8.7 |

**CC(=O)CN[C@H](OC(F)(F)F)C(=O)O**

| conformer | shape | relative energy (kJ/mol) |
| --- | --- | --- |
| 1 | C1-C2-C4-N5 167°; C2-C4-N5-C6 158°; C4-N5-C6-O7 -65°; N5-C6-O7-C8 134°; C6-O7-C8-F9 -62° | 0.0 |
| 2 | C1-C2-C4-N5 167°; C2-C4-N5-C6 -99°; C4-N5-C6-O7 47°; N5-C6-O7-C8 153°; C6-O7-C8-F9 -66° | 2.4 |
| 3 | C1-C2-C4-N5 -171°; C2-C4-N5-C6 111°; C4-N5-C6-O7 -62°; N5-C6-O7-C8 138°; C6-O7-C8-F9 58°; hydrogen bond N5-H···O3 2.18 Å | 3.0 |
| 4 | C1-C2-C4-N5 -169°; C2-C4-N5-C6 -151°; C4-N5-C6-O7 52°; N5-C6-O7-C8 156°; C6-O7-C8-F9 55°; hydrogen bond N5-H···O3 2.12 Å | 5.3 |
| 5 | C1-C2-C4-N5 167°; C2-C4-N5-C6 -100°; C4-N5-C6-O7 44°; N5-C6-O7-C8 154°; C6-O7-C8-F9 176° | 7.5 |

**O=[N+]([O-])c1ccc([C@H]2CC[C@H](Cl)C2)cc1**

| conformer | shape | relative energy (kJ/mol) |
| --- | --- | --- |
| 1 | O1-N2-C4-C5 -180°; C6-C7-C8-C9 130° | 0.0 |
| 2 | O1-N2-C4-C5 -179°; C6-C7-C8-C9 -136° | 3.7 |
| 3 | O1-N2-C4-C5 0°; C6-C7-C8-C9 -69° | 5.1 |
| 4 | O1-N2-C4-C5 1°; C6-C7-C8-C9 15° | 5.3 |
| 5 | O1-N2-C4-C5 0°; C6-C7-C8-C9 12° | 8.2 |

**CN(C)/C(=C/c1ccc(Cl)cc1)C1CC1**

| conformer | shape | relative energy (kJ/mol) |
| --- | --- | --- |
| 1 | C1-N2-C4-C5 -2°; C4-C5-C6-C7 -38°; N2-C4-C13-C14 51° | 0.0 |
| 2 | C1-N2-C4-C5 -140°; C4-C5-C6-C7 141°; N2-C4-C13-C14 125° | 0.2 |
| 3 | C1-N2-C4-C5 146°; C4-C5-C6-C7 147°; N2-C4-C13-C14 150° | 3.1 |